**Molecules in contact (computed, isolated molecules, best geometry found, against the relaxed molecules far apart, ±0.004 eV)**

| pair | binding energy (eV) | closest contact |
| --- | --- | --- |
| hydrogen sulfide (S) with butane (CCCC) | 0.064 | H···H 2.46 Å |
| C[P@@H]C(C)(C)C with acetylene (C#C) | 0.125 | H···H 2.78 Å |
| NC[C@@H]1CC1=O with thiophene (c1ccsc1) | 0.187 | O···H 2.57 Å |
| NC1C=CC=C1 with chlorobenzene (Clc1ccccc1) | 0.194 | H···C 2.65 Å |
| OCCCF with acetonitrile (CC#N) | 0.220 | H···N 2.04 Å |
| C#CS(C)(=O)=O with dimethyl sulfide (CSC) | 0.251 | O···H 2.50 Å |
| [SiH3]C1C=CC=C1 with phenol (Oc1ccccc1) | 0.252 | C···H 2.35 Å |
| C[C@@H](O)N(C)C with methyl formate (COC=O) | 0.296 | H···O 1.98 Å |
| tetramethylammonium (C[N+](C)(C)C) with furan (c1ccoc1) | 0.362 | H···O 2.40 Å |
| [C-]#[N+]CCCl with hydrogen fluoride (F) | 0.374 | C···H 1.91 Å |
| CC(=O)NCO with formamide (NC=O) | 0.577 | O···H 1.93 Å |
| COCC(=O)O with uracil (O=c1cc[nH]c(=O)[nH]1) | 0.730 | H···O 1.66 Å |